Computed electron affinities of radicals (isolated molecules, 298.15 K, ±0.6 kcal/mol)

| radical | anion | electron affinity (kcal/mol) |
| --- | --- | --- |
| N#C[CH]C(C(=O)O)C(=O)NCCN | N#C[CH-]C(C(=O)O)C(=O)NCCN | 56.3 |
| N#CC[C](C(=O)O)C(=O)NCCN | N#CC[C-](C(=O)O)C(=O)NCCN | 76.9 |
| N#CCC(C([O])=O)C(=O)NCCN | N#CCC(C(=O)[O-])C(=O)NCCN | 106.9 |
| N#CCC(C(=O)O)C(=O)[N]CCN | N#CCC(C(=O)O)C(=O)[N-]CCN | 95.9 |
| N#C[CH]C(CO)C(=O)NCBr | N#C[CH-]C(CO)C(=O)NCBr | 57.6 |
| N#CC[C](CO)C(=O)NCBr | N#CC[C-](CO)C(=O)NCBr | 59.9 |
| N#CCC(CO)C(=O)[N]CBr | N#CCC(CO)C(=O)[N-]CBr | 96.7 |
| N#C[CH]NC(=O)C(C=O)CBr | N#C[CH-]NC(=O)C(C=O)CBr | 44.3 |
| N#CC[N]C(=O)C(C=O)CBr | N#CC[N-]C(=O)C(C=O)CBr | 92.8 |
| N#CCNC(=O)[C](C=O)CBr | N#CCNC(=O)[C-](C=O)CBr | 83.7 |
| N#C[CH]NC(=O)CCC(F)(F)F | N#C[CH-]NC(=O)CCC(F)(F)F | 46.2 |
| N#CC[N]C(=O)CCC(F)(F)F | N#CC[N-]C(=O)CCC(F)(F)F | 87.0 |
| N#CCNC(=O)[CH]CC(F)(F)F | N#CCNC(=O)[CH-]CC(F)(F)F | 55.8 |
| [NH]C(=O)C(CO)C(=O)NCF | [NH-]C(=O)C(CO)C(=O)NCF | 88.8 |
| NC(=O)[C](CO)C(=O)NCF | NC(=O)[C-](CO)C(=O)NCF | 67.7 |
| NC(=O)C(CO)C(=O)[N]CF | NC(=O)C(CO)C(=O)[N-]CF | 88.4 |
| [NH]C(=O)C(C[N+](=O)[O-])C(=O)NCS | [NH-]C(=O)C(C[N+](=O)[O-])C(=O)NCS | 91.1 |
| NC(=O)[C](C[N+](=O)[O-])C(=O)NCS | NC(=O)[C-](C[N+](=O)[O-])C(=O)NCS | 77.9 |
| NC(=O)C(C[N+](=O)[O-])C(=O)[N]CS | NC(=O)C(C[N+](=O)[O-])C(=O)[N-]CS | 87.1 |
| NC(=O)C(C[N+](=O)[O-])C(=O)NC[S] | NC(=O)C(C[N+](=O)[O-])C(=O)NC[S-] | 67.1 |
| [NH]C(=O)CC(C(=O)NCC(=O)O)C1CC1 | [NH-]C(=O)CC(C(=O)NCC(=O)O)C1CC1 | 83.9 |
| NC(=O)[CH]C(C(=O)NCC(=O)O)C1CC1 | NC(=O)[CH-]C(C(=O)NCC(=O)O)C1CC1 | 58.7 |
| NC(=O)C[C](C(=O)NCC(=O)O)C1CC1 | NC(=O)C[C-](C(=O)NCC(=O)O)C1CC1 | 56.0 |
| NC(=O)CC(C(=O)[N]CC(=O)O)C1CC1 | NC(=O)CC(C(=O)[N-]CC(=O)O)C1CC1 | 94.7 |
| NC(=O)CC(C(=O)N[CH]C(=O)O)C1CC1 | NC(=O)CC(C(=O)N[CH-]C(=O)O)C1CC1 | 53.7 |
| NC(=O)CC(C(=O)NCC([O])=O)C1CC1 | NC(=O)CC(C(=O)NCC(=O)[O-])C1CC1 | 96.9 |
| [NH]C(=O)CC(C(=O)NCCO)C(F)(F)F | [NH-]C(=O)CC(C(=O)NCCO)C(F)(F)F | 91.9 |
| NC(=O)[CH]C(C(=O)NCCO)C(F)(F)F | NC(=O)[CH-]C(C(=O)NCCO)C(F)(F)F | 63.0 |
| NC(=O)C[C](C(=O)NCCO)C(F)(F)F | NC(=O)C[C-](C(=O)NCCO)C(F)(F)F | 71.4 |
| NC(=O)CC(C(=O)[N]CCO)C(F)(F)F | NC(=O)CC(C(=O)[N-]CCO)C(F)(F)F | 88.3 |